**Bond strengths, calculated (isolated molecules, 298.15 K, ±1.9 kJ/mol)**

O=CC=CC=CC=O

bond	radicals formed	bond dissociation enthalpy (kJ/mol)
C-C	formyl radical, [CH]=O + [CH]=CC=CC=O	408
C-C	[CH]=CC=O + [CH]=CC=O	497
C-H	O=[C]C=CC=CC=O + hydrogen atom, [H]	380
C-H	O=C[C]=CC=CC=O + hydrogen atom, [H]	475
C-H	O=CC=[C]C=CC=O + hydrogen atom, [H]	416

O=CC=CC=CCCl

bond	radicals formed	bond dissociation enthalpy (kJ/mol)
C-C	formyl radical, [CH]=O + [CH]=CC=CCCl	412
C-C	[CH]=CC=O + [CH]=CCCl	497
C-C	[CH]=CC=CC=O + [CH2]Cl	419
C-Cl	[CH2]C=CC=CC=O + chlorine atom, [Cl]	260
C-H	O=[C]C=CC=CCCl + hydrogen atom, [H]	379
C-H	O=C[C]=CC=CCCl + hydrogen atom, [H]	468
C-H	O=CC=[C]C=CCCl + hydrogen atom, [H]	426
C-H	O=CC=C[C]=CCCl + hydrogen atom, [H]	418
C-H	O=CC=CC=[C]CCl + hydrogen atom, [H]	457
C-H	O=CC=CC=C[CH]Cl + hydrogen atom, [H]	325

O=CC=CC=CS

bond	radicals formed	bond dissociation enthalpy (kJ/mol)
C-C	formyl radical, [CH]=O + [CH]=CC=CS	416
C-C	[CH]=CC=O + [CH]=CS	499
C-S	[CH]=CC=CC=O + sulfanyl radical, [SH]	370
C-H	O=[C]C=CC=CS + hydrogen atom, [H]	378
C-H	O=C[C]=CC=CS + hydrogen atom, [H]	475
C-H	O=CC=[C]C=CS + hydrogen atom, [H]	421
C-H	O=CC=C[C]=CS + hydrogen atom, [H]	423
C-H	O=CC=CC=[C]S + hydrogen atom, [H]	443
S-H	O=CC=CC=C[S] + hydrogen atom, [H]	328

C#CC=CC=CN

bond	radicals formed	bond dissociation enthalpy (kJ/mol)
C-C	[C]#C + [CH]=CC=CN	590
C-C	[CH]=CC#C + [CH]=CN	512
C-N	[CH]=CC=CC#C + amino radical, [NH2]	437
C-H	[C]#CC=CC=CN + hydrogen atom, [H]	510
C-H	C#C[C]=CC=CN + hydrogen atom, [H]	431
C-H	C#CC=[C]C=CN + hydrogen atom, [H]	429
C-H	C#CC=C[C]=CN + hydrogen atom, [H]	429
C-H	C#CC=CC=[C]N + hydrogen atom, [H]	451
N-H	C#CC=CC=C[NH] + hydrogen atom, [H]	336

C=C(C)C=CC=CN

bond	radicals formed	bond dissociation enthalpy (kJ/mol)
C-C	C=[C]C=CC=CN + methyl radical, [CH3]	360
C-C	C=[C]C + [CH]=CC=CN	482
C-C	[CH]=CC(=C)C + [CH]=CN	498
C-N	[CH]=CC=CC(=C)C + amino radical, [NH2]	432
C-H	[CH]=C(C)C=CC=CN + hydrogen atom, [H]	471
C-H	[CH2]C(=C)C=CC=CN + hydrogen atom, [H]	380
C-H	C=C(C)[C]=CC=CN + hydrogen atom, [H]	442
C-H	C=C(C)C=[C]C=CN + hydrogen atom, [H]	417
C-H	C=C(C)C=C[C]=CN + hydrogen atom, [H]	423
C-H	C=C(C)C=CC=[C]N + hydrogen atom, [H]	449
N-H	C=C(C)C=CC=C[NH] + hydrogen atom, [H]	328

CC(C)C=CC=CN

bond	radicals formed	bond dissociation enthalpy (kJ/mol)
C-C	methyl radical, [CH3] + C[CH]C=CC=CN	282
C-C	isopropyl radical, C[CH]C + [CH]=CC=CN	417
C-C	[CH]=CC(C)C + [CH]=CN	493
C-N	[CH]=CC=CC(C)C + amino radical, [NH2]	430
C-H	[CH2]C(C)C=CC=CN + hydrogen atom, [H]	426
C-H	C[C](C)C=CC=CN + hydrogen atom, [H]	320
C-H	CC(C)[C]=CC=CN + hydrogen atom, [H]	457
C-H	CC(C)C=[C]C=CN + hydrogen atom, [H]	412
C-H	CC(C)C=C[C]=CN + hydrogen atom, [H]	440
C-H	CC(C)C=CC=[C]N + hydrogen atom, [H]	449
N-H	CC(C)C=CC=C[NH] + hydrogen atom, [H]	338